# Reaction enthalpies from bond strengths (computed, isolated molecules, 298.15 K, bond dissociation enthalpies in kJ/mol, from a machine-learned potential, ±2 kJ/mol)

CC(=O)OCN=CCC(=O)O + CCl -> COC(C)=O + O=C(O)CC=NCCl; broken O-C in CC(=O)OCN=CCC(=O)O 330.7, C-Cl in CCl 349.7; formed O-C in COC(C)=O 364.8, C-Cl in O=C(O)CC=NCCl 299.6; ΔH 680.4 - 664.4 = 16.0 kJ/mol